Computed conformers (isolated molecules, atoms numbered as in the SMILES, hydrogens last, from a machine-learned potential, ±0.1 kcal/mol):

**O=C(CC(F)(F)F)O/N=C/Oc1ccccc1**

conformer	shape	ΔE (kcal/mol)
1	O1-C2-C3-C4 0°; C2-C3-C4-F5 61°; O1-C2-O8-N9 -180°; C2-O8-N9-C10 180°; N9-C10-O11-C12 0°	0.00
2	O1-C2-C3-C4 82°; C2-C3-C4-F5 -62°; O1-C2-O8-N9 6°; C2-O8-N9-C10 -142°; N9-C10-O11-C12 -3°	0.32
3	O1-C2-C3-C4 90°; C2-C3-C4-F5 178°; O1-C2-O8-N9 177°; C2-O8-N9-C10 167°; N9-C10-O11-C12 3°	0.40
4	O1-C2-C3-C4 -91°; C2-C3-C4-F5 178°; O1-C2-O8-N9 -1°; C2-O8-N9-C10 165°; N9-C10-O11-C12 1°	0.51

**O=C(CC(F)(F)F)O/N=C\Oc1ccccc1**

conformer	shape	ΔE (kcal/mol)
1	O1-C2-C3-C4 -1°; C2-C3-C4-F5 61°; O1-C2-O8-N9 -1°; C2-O8-N9-C10 177°; N9-C10-O11-C12 -169°	0.00
2	O1-C2-C3-C4 90°; C2-C3-C4-F5 -179°; O1-C2-O8-N9 -1°; C2-O8-N9-C10 -173°; N9-C10-O11-C12 -172°	0.07
3	O1-C2-C3-C4 93°; C2-C3-C4-F5 63°; O1-C2-O8-N9 -1°; C2-O8-N9-C10 -175°; N9-C10-O11-C12 168°	0.09
4	O1-C2-C3-C4 -2°; C2-C3-C4-F5 -61°; O1-C2-O8-N9 0°; C2-O8-N9-C10 180°; N9-C10-O11-C12 180°	0.71
5	O1-C2-C3-C4 98°; C2-C3-C4-F5 66°; O1-C2-O8-N9 -2°; C2-O8-N9-C10 -176°; N9-C10-O11-C12 179°	0.81

**O=C(CC(F)F)O/N=C/C1CCC1**

conformer	shape	ΔE (kcal/mol)
1	O1-C2-C3-C4 8°; C2-C3-C4-F5 -169°; O1-C2-O7-N8 178°; C2-O7-N8-C9 -178°; N8-C9-C10-C11 130°	0.00
2	O1-C2-C3-C4 37°; C2-C3-C4-F5 -172°; O1-C2-O7-N8 6°; C2-O7-N8-C9 -166°; N8-C9-C10-C11 130°	0.02
3	O1-C2-C3-C4 38°; C2-C3-C4-F5 -172°; O1-C2-O7-N8 7°; C2-O7-N8-C9 -161°; N8-C9-C10-C11 -3°	0.18
4	O1-C2-C3-C4 34°; C2-C3-C4-F5 -172°; O1-C2-O7-N8 3°; C2-O7-N8-C9 -175°; N8-C9-C10-C11 4°	0.22
5	O1-C2-C3-C4 10°; C2-C3-C4-F5 -169°; O1-C2-O7-N8 178°; C2-O7-N8-C9 179°; N8-C9-C10-C11 5°	0.28

**O=C(CC(F)F)O/N=C\C1CCC1**

conformer	shape	ΔE (kcal/mol)
1	O1-C2-C3-C4 -9°; C2-C3-C4-F5 170°; O1-C2-O7-N8 -176°; C2-O7-N8-C9 -178°; N8-C9-C10-C11 -175°	0.00
2	O1-C2-C3-C4 51°; C2-C3-C4-F5 -175°; O1-C2-O7-N8 7°; C2-O7-N8-C9 -156°; N8-C9-C10-C11 167°	0.57
3	O1-C2-C3-C4 36°; C2-C3-C4-F5 71°; O1-C2-O7-N8 3°; C2-O7-N8-C9 -175°; N8-C9-C10-C11 76°	0.58
4	O1-C2-C3-C4 38°; C2-C3-C4-F5 71°; O1-C2-O7-N8 6°; C2-O7-N8-C9 -168°; N8-C9-C10-C11 -76°	0.58
5	O1-C2-C3-C4 9°; C2-C3-C4-F5 75°; O1-C2-O7-N8 178°; C2-O7-N8-C9 179°; N8-C9-C10-C11 -175°	0.96

**O=C(CC(F)F)O/N=C\[C@@H]1CO1**

conformer	shape	ΔE (kcal/mol)
1	O1-C2-C3-C4 9°; C2-C3-C4-F5 -170°; O1-C2-O7-N8 176°; C2-O7-N8-C9 179°; N8-C9-C10-C11 -135°	0.00
2	O1-C2-C3-C4 -39°; C2-C3-C4-F5 173°; O1-C2-O7-N8 -4°; C2-O7-N8-C9 174°; N8-C9-C10-C11 -135°	0.44
3	O1-C2-C3-C4 40°; C2-C3-C4-F5 -173°; O1-C2-O7-N8 7°; C2-O7-N8-C9 -163°; N8-C9-C10-C11 -136°	0.50
4	O1-C2-C3-C4 29°; C2-C3-C4-F5 70°; O1-C2-O7-N8 1°; C2-O7-N8-C9 -179°; N8-C9-C10-C11 -135°	0.52

**O=C(CC(F)F)O/N=C\CCO**

conformer	shape	ΔE (kcal/mol)
1	O1-C2-C3-C4 88°; C2-C3-C4-F5 72°; O1-C2-O7-N8 6°; C2-O7-N8-C9 -110°; N8-C9-C10-C11 97°; hydrogen bond O12-H···O1 2.13 Å	0.00
2	O1-C2-C3-C4 30°; C2-C3-C4-F5 -173°; O1-C2-O7-N8 -10°; C2-O7-N8-C9 114°; N8-C9-C10-C11 -94°; hydrogen bond O12-H···O1 2.15 Å	0.46
3	O1-C2-C3-C4 10°; C2-C3-C4-F5 -169°; O1-C2-O7-N8 176°; C2-O7-N8-C9 177°; N8-C9-C10-C11 83°	0.74
4	O1-C2-C3-C4 -7°; C2-C3-C4-F5 169°; O1-C2-O7-N8 -178°; C2-O7-N8-C9 179°; N8-C9-C10-C11 81°	1.78
5	O1-C2-C3-C4 28°; C2-C3-C4-F5 -172°; O1-C2-O7-N8 2°; C2-O7-N8-C9 -177°; N8-C9-C10-C11 100°	2.06